Conformers (calculated, isolated molecules, atoms numbered as in the SMILES, hydrogens last, from a machine-learned potential, ±0.1 kcal/mol)

O=C(N[C@@H]1Cc2ccccc2C[C@H]1C(F)(F)F)c1ccccc1:

{"conformer": "1", "shape": "O1-C2-N3-C4 2°; C2-N3-C4-C5 -164°; C12-C13-C14-F15 50°; O1-C2-C18-C19 -18°", "relative_energy_kcal_per_mol": 0.00}
{"conformer": "2", "shape": "O1-C2-N3-C4 2°; C2-N3-C4-C5 -164°; C12-C13-C14-F15 -70°; O1-C2-C18-C19 23°", "relative_energy_kcal_per_mol": 0.04}
{"conformer": "3", "shape": "O1-C2-N3-C4 0°; C2-N3-C4-C5 -77°; C12-C13-C14-F15 -166°; O1-C2-C18-C19 25°", "relative_energy_kcal_per_mol": 0.56}
{"conformer": "4", "shape": "O1-C2-N3-C4 5°; C2-N3-C4-C5 -78°; C12-C13-C14-F15 72°; O1-C2-C18-C19 -20°", "relative_energy_kcal_per_mol": 0.82}

COC[C@@H](C=O)c1ccc(Cl)cc1:

{"conformer": "1", "shape": "C1-O2-C3-C4 178°; O2-C3-C4-C5 172°; C3-C4-C5-O6 3°; C3-C4-C7-C8 -76°", "relative_energy_kcal_per_mol": 0.00}
{"conformer": "2", "shape": "C1-O2-C3-C4 -179°; O2-C3-C4-C5 -56°; C3-C4-C5-O6 -80°; C3-C4-C7-C8 118°", "relative_energy_kcal_per_mol": 0.71}
{"conformer": "3", "shape": "C1-O2-C3-C4 179°; O2-C3-C4-C5 -55°; C3-C4-C5-O6 -84°; C3-C4-C7-C8 -60°", "relative_energy_kcal_per_mol": 0.71}
{"conformer": "4", "shape": "C1-O2-C3-C4 179°; O2-C3-C4-C5 57°; C3-C4-C5-O6 109°; C3-C4-C7-C8 112°", "relative_energy_kcal_per_mol": 1.22}